**Geometry (computed, gas phase, Å, at the energy minimum)**

39
C16H17N3O3
H -1.95 0.06 0.03
H 2.00 -1.07 4.25
H -0.63 -2.34 -3.90
H -1.26 -1.72 0.70
H -2.26 2.27 1.09
H -0.42 -1.52 4.34
C -1.27 0.88 -0.17
N -0.53 1.71 -2.35
C 0.22 -2.20 3.76
H -1.82 -0.95 2.18
C -0.34 -1.37 -4.31
C -0.51 -2.62 2.50
H 2.20 -2.23 2.96
H 2.93 2.34 1.17
C 0.99 1.68 0.52
C 0.13 -0.34 1.57
N -0.94 0.71 -1.60
H 0.40 0.40 -5.73
O 0.41 3.18 -4.51
O 0.06 -1.26 -5.46
C -1.98 2.20 0.04
C -0.01 0.73 0.66
O 0.56 1.37 -5.78
C -0.22 1.14 -3.52
H -1.38 -3.23 2.73
C 1.51 -1.49 3.38
C 1.29 -0.40 2.36
C -0.94 -1.40 1.70
C 2.28 0.57 2.20
H -2.87 2.27 -0.57
H 0.88 2.47 -0.21
H 0.44 -3.06 4.39
C 2.15 1.60 1.28
C -0.47 -0.24 -3.39
H -1.32 3.04 -0.20
C 0.27 2.00 -4.64
H 0.16 -3.23 1.89
N -0.92 -0.48 -2.15
H 3.17 0.52 2.82
SMILES: C[C@H](c1cccc2c1CCCC2)n1nc(C=O)c(C(=O)O)n1